**Computed isomers (gas phase, 298.15 K)**

C7H14O3 (±0.8 kJ/mol)

isomer,enthalpy above the lowest of these (kJ/mol)
COC[C@H](O)/C=C/CCO,0
COC[C@H](O)/C=C\CCO,5

C11H16O2 (±2 kJ/mol)

isomer,enthalpy above the lowest of these (kJ/mol)
CC(C)(C)/C=C(\O)Cc1ccco1,0
O=C(CC(=O)C1CCC1)C1CCC1,69

C9H16O2Si (±0.9 kJ/mol)

isomer,enthalpy above the lowest of these (kJ/mol)
C=C(/C=C/C(=O)OC)[Si](C)(C)C,0
C=C(/C=C\C(=O)OC)[Si](C)(C)C,20

C4H10O4P2 (±0.8 kJ/mol)

isomer,enthalpy above the lowest of these (kJ/mol)
CP(C)/C=C\OP(=O)(O)O,0
CP(C)/C=C/OP(=O)(O)O,9

C7H11BBrF3O4 (±1.1 kJ/mol)

isomer,enthalpy above the lowest of these (kJ/mol)
CO[C@H]1OCC[C@@](Br)(B(O)O)[C@@H]1C(F)(F)F,0
CO[C@H]1OCC[C@](Br)(B(O)O)[C@@H]1C(F)(F)F,13
CO[C@H]1OCC[C@](Br)(B(O)O)[C@H]1C(F)(F)F,41

C15H13BrN2O2 (±1.3 kJ/mol)

isomer,enthalpy above the lowest of these (kJ/mol)
C#C[C@H]1c2c(cccc2NO)CC[C@H]1/C=N/OC#CBr,0
C#C[C@H]1c2c(cccc2NO)CC[C@H]1/C=N\OC#CBr,2
C#C[C@H]1c2c(cccc2NO)CC[C@@H]1/C=N/OC#CBr,3
C#C[C@H]1c2c(cccc2NO)CC[C@@H]1/C=N\OC#CBr,9

C12H13NO3 (±3 kJ/mol)

isomer,enthalpy above the lowest of these (kJ/mol)
Cc1ccc(/C(O)=C/C(=O)CC(N)=O)cc1,0
O=C(CC1CC1)Nc1cccc(C(=O)O)c1,53
C=C[C@H](OC(=O)CC(N)=O)c1ccccc1,54
N#Cc1ccc(C[C@H](O)[C@@H](O)[C@H]2CO2)cc1,219
COc1ccc(C[C@](O)(C#N)[C@@H]2CO2)cc1,275
C=C(C)/C=N/OC(=O)COc1ccccc1,310
C=C(C)/C=C/OCc1ccc([N+](=O)[O-])cc1,463
C=C[C@H](OC/C=C/c1ccccc1)[N+](=O)[O-],482

C11H17N7O3S (±1.3 kJ/mol)

isomer,enthalpy above the lowest of these (kJ/mol)
NNc1nc2c(o1)CC[C@H](CNc1nnsn1)[C@H]2OCCO,0
NNc1nc2c(o1)CC[C@H](CNc1nnsn1)[C@@H]2OCCO,4